## Bonds broken and formed (calculated, isolated molecules, 298.15 K, bond dissociation enthalpies in kJ/mol, machine-learned potential, ±3 kJ/mol)

CC(=O)c1cccnc1C1CCC1 + chlorine (ClCl) -> CC(=O)c1cccnc1C1(Cl)CCC1 + hydrogen chloride (Cl)
Broken: C-H in CC(=O)c1cccnc1C1CCC1 367.7, Cl-Cl in chlorine (ClCl) 242.0
Formed: C-Cl in CC(=O)c1cccnc1C1(Cl)CCC1 305.6, H-Cl in hydrogen chloride (Cl) 431.1
ΔH = 609.7 - 736.7 = -127.0 kJ/mol

CC(=O)Nc1cc(S(C)(=O)=O)n[nH]1 + chlorine (ClCl) -> CC(=O)Nc1cc(S(=O)(=O)CCl)n[nH]1 + hydrogen chloride (Cl)
Broken: C-H in CC(=O)Nc1cc(S(C)(=O)=O)n[nH]1 438.4, Cl-Cl in chlorine (ClCl) 242.0
Formed: C-Cl in CC(=O)Nc1cc(S(=O)(=O)CCl)n[nH]1 346.5, H-Cl in hydrogen chloride (Cl) 431.1
ΔH = 680.4 - 777.6 = -97.2 kJ/mol